# Tautomeric equilibria, calculated (gas phase, 298.15 K, machine-learned potential, ±2 kJ/mol)

tautomer A	tautomer B	ΔH (A to B) (kJ/mol)	ΔG (A to B) (kJ/mol)
O=C1C=CC=C(C=CCBr)C1	Oc1cccc(C=CCBr)c1	-63.0	-60.7
CC(C[SiH3])OC(O)=Cc1cccs1	CC(C[SiH3])OC(=O)Cc1cccs1	-92.0	-91.4
C=NOC(O)=CN(C)C	C=NOC(=O)CN(C)C	-75.3	-74.3